Computed conformers (gas phase, atoms numbered as in the SMILES, hydrogens last, machine-learned potential, ±0.004 eV)

**CC[C@@H](C)CS**

conformer: shape | energy above the lowest (eV)
1: C1-C2-C3-C4 178°; C2-C3-C5-S6 -61°; C3-C5-S6-H18 73° | 0.000
2: C1-C2-C3-C4 176°; C2-C3-C5-S6 -58°; C3-C5-S6-H18 -68° | 0.005
3: C1-C2-C3-C4 62°; C2-C3-C5-S6 172°; C3-C5-S6-H18 -66° | 0.008
4: C1-C2-C3-C4 172°; C2-C3-C5-S6 172°; C3-C5-S6-H18 71° | 0.016
5: C1-C2-C3-C4 179°; C2-C3-C5-S6 -58°; C3-C5-S6-H18 -177° | 0.037

**OC(O)(CCl)CCCl**

1: H9-O1-C2-O3 -67°; O1-C2-O3-H10 -61°; O1-C2-C4-Cl5 64°; O1-C2-C6-C7 -76°; C2-C6-C7-Cl8 69° | 0.000
2: H9-O1-C2-O3 -75°; O1-C2-O3-H10 73°; O1-C2-C4-Cl5 -61°; O1-C2-C6-C7 173°; C2-C6-C7-Cl8 82° | 0.017
3: H9-O1-C2-O3 -74°; O1-C2-O3-H10 -50°; O1-C2-C4-Cl5 175°; O1-C2-C6-C7 -75°; C2-C6-C7-Cl8 68° | 0.019
4: H9-O1-C2-O3 79°; O1-C2-O3-H10 40°; O1-C2-C4-Cl5 68°; O1-C2-C6-C7 73°; C2-C6-C7-Cl8 -69° | 0.029
5: H9-O1-C2-O3 47°; O1-C2-O3-H10 70°; O1-C2-C4-Cl5 -67°; O1-C2-C6-C7 177°; C2-C6-C7-Cl8 86° | 0.051

**OCc1onc(C(F)F)c1B(O)O**

1: H14-O1-C2-C3 67°; O1-C2-C3-O4 -138°; N5-C6-C7-F8 -10°; C6-C10-B11-O12 169°; C10-B11-O12-H18 -5°; hydrogen bond O12-H···O1 1.86 Å | 0.000
2: H14-O1-C2-C3 -66°; O1-C2-C3-O4 126°; N5-C6-C7-F8 125°; C6-C10-B11-O12 21°; C10-B11-O12-H18 1°; hydrogen bond O13-H···O1 1.89 Å | 0.002
3: H14-O1-C2-C3 66°; O1-C2-C3-O4 120°; N5-C6-C7-F8 -123°; C6-C10-B11-O12 -173°; C10-B11-O12-H18 -178°; hydrogen bond O1-H···O12 2.01 Å | 0.145
4: H14-O1-C2-C3 65°; O1-C2-C3-O4 131°; N5-C6-C7-F8 -13°; C6-C10-B11-O12 175°; C10-B11-O12-H18 -180°; hydrogen bond O1-H···O12 1.98 Å | 0.204
5: H14-O1-C2-C3 -60°; O1-C2-C3-O4 60°; N5-C6-C7-F8 -103°; C6-C10-B11-O12 3°; C10-B11-O12-H18 -179° | 0.263

**N[SiH2]Cc1cccs1**

1: H9-N1-Si2-C3 53°; N1-Si2-C3-C4 -54°; Si2-C3-C4-C5 91° | 0.000
2: H9-N1-Si2-C3 -53°; N1-Si2-C3-C4 60°; Si2-C3-C4-C5 86° | 0.004
3: H9-N1-Si2-C3 86°; N1-Si2-C3-C4 58°; Si2-C3-C4-C5 87° | 0.013
4: H9-N1-Si2-C3 -68°; N1-Si2-C3-C4 178°; Si2-C3-C4-C5 89° | 0.049